# Deprotonation enthalpies, calculated (isolated molecules, 298.15 K, ±0.5 kcal/mol)

## C=CC(C)S(C)=O

ion formed,atom,deprotonation enthalpy (kcal/mol)
C=C[C-](C)S(C)=O,C,361.4
C=CC(C)S([CH2-])=O,C,373.1

## CSC1COC(C#N)C1

ion formed,atom,deprotonation enthalpy (kcal/mol)
CSC1CO[C-](C#N)C1,C,369.4

## CS(=O)C=CC=C=O

ion formed,atom,deprotonation enthalpy (kcal/mol)
[CH2-]S(=O)C=CC=C=O,C,370.2

## O=C(O)CCCC1CC1

ion formed,atom,deprotonation enthalpy (kcal/mol)
O=C([O-])CCCC1CC1,O,344.5
O=C(O)[CH-]CCC1CC1,C,368.4

## O=NCCCC(=O)O

ion formed,atom,deprotonation enthalpy (kcal/mol)
O=NCCCC(=O)[O-],O,338.6
O=NCC[CH-]C(=O)O,C,360.9

## C=CCNC(=O)OCN

ion formed,atom,deprotonation enthalpy (kcal/mol)
C=CC[N-]C(=O)OCN,N,357.5

## C=CC(CN)OC=N

ion formed,atom,deprotonation enthalpy (kcal/mol)
C=CC(C[NH-])OC=N,N,382.6

## CN(CN)C(=O)CS

ion formed,atom,deprotonation enthalpy (kcal/mol)
CN(CN)C(=O)C[S-],S,339.7
CN(CN)C(=O)[CH-]S,C,361.2
CN(C[NH-])C(=O)CS,N,373.9

## CCC(=O)C=CCl

ion formed,atom,deprotonation enthalpy (kcal/mol)
C[CH-]C(=O)C=CCl,C,355.8